Computed reaction enthalpies from bond strengths (gas phase, 298.15 K, bond dissociation enthalpies in kJ/mol, machine-learned potential, ±1.9 kJ/mol)

N#Cn1ccnn1 + S → Sn1ccnn1 + C#N
Broken: N-C in N#Cn1ccnn1 455.7, S-H in S 380.5
Formed: N-S in Sn1ccnn1 288.8, C-H in C#N 528.3
ΔH = 836.2 - 817.1 = 19.1 kJ/mol